# Electron affinities of radicals, computed (gas phase, 298.15 K, ±3 kJ/mol)

| radical | anion | electron affinity (kJ/mol) |
| --- | --- | --- |
| C#C[C](NC(=O)c1ccccc1)C(=O)OC | C#C[C-](NC(=O)c1ccccc1)C(=O)OC | 205 |
| C#CC([N]C(=O)c1ccccc1)C(=O)OC | C#CC([N-]C(=O)c1ccccc1)C(=O)OC | 330 |
| [C]#CC(NC(=O)c1ccccc1)C(=O)OC | [C-]#CC(NC(=O)c1ccccc1)C(=O)OC | 348 |